Calculated positions (Å) and forces (meV/Å, ±9), one bond to hydrogen stretched or pressed. Atoms in the order of the SMILES, hydrogens last

molecule,bond,relaxed length (Å),length (Å),"force on H, away from its neighbour (meV/Å)",energy above the relaxed shape (meV)
O=[N+]([O-])CO/C=C\Cl,C7–H12,1.076,0.947,6854,390

# O=[N+]([O-])CO/C=C\Cl

12
positions, forces
O 2.523 -0.816 -1.673 -22 16 19
N 1.721 -0.179 -1.012 32 -17 -20
O 1.952 0.796 -0.328 -6 0 5
C 0.299 -0.718 -1.055 0 7 -23
O -0.603 0.141 -0.486 11 -15 18
C -0.639 0.148 0.880 -57 58 -90
C -1.531 0.869 1.548 238 -116 -6729
Cl -2.702 1.852 0.773 -32 29 -41
H 0.360 -1.688 -0.562 3 -10 4
H 0.069 -0.829 -2.108 2 -2 7
H 0.098 -0.449 1.399 -9 5 -1
H -1.546 0.870 2.495 -158 47 6852